Bonds broken and formed, computed (gas phase, 298.15 K, bond dissociation enthalpies in kJ/mol, ±2 kJ/mol)

CN(C)c1cccnc1CN + CCl → C + CN(C)c1cc(Cl)cnc1CN: ΔH -19.3 kJ/mol
  broken: H-C in CN(C)c1cccnc1CN 470.6, C-Cl in CCl 349.7
  formed: H-C in C 438.0, C-Cl in CN(C)c1cc(Cl)cnc1CN 401.6

CN(C)c1cccnc1Cc1ccccc1 + [H][H] → c1ccccc1 + Cc1ncccc1N(C)C: ΔH -31.4 kJ/mol
  broken: C-C in CN(C)c1cccnc1Cc1ccccc1 381.1, H-H in [H][H] 435.4
  formed: C-H in c1ccccc1 471.0, C-H in Cc1ncccc1N(C)C 376.9

CN(C)c1cccnc1Cl + ClCl → Cl + CN(C)c1c(Cl)ccnc1Cl: ΔH -106.0 kJ/mol
  broken: H-C in CN(C)c1cccnc1Cl 468.3, Cl-Cl in ClCl 242.0
  formed: H-Cl in Cl 431.1, C-Cl in CN(C)c1c(Cl)ccnc1Cl 385.2

CN(C)c1ncccc1C(C)(C)C + CCl → CC(C)(C)C + CN(C)c1ncccc1Cl: ΔH -22.0 kJ/mol
  broken: C-C in CN(C)c1ncccc1C(C)(C)C 376.5, C-Cl in CCl 349.7
  formed: C-C in CC(C)(C)C 366.4, C-Cl in CN(C)c1ncccc1Cl 381.8

COC(=O)c1ccccn1 + C → COC(=O)c1ccc(C)cn1 + [H][H]: ΔH 40.0 kJ/mol
  broken: C-H in COC(=O)c1ccccn1 474.8, C-H in C 438.0
  formed: C-C in COC(=O)c1ccc(C)cn1 437.4, H-H in [H][H] 435.4